Bond lengths and angles (computed, gas phase, atoms numbered as in the SMILES, hydrogens last)

N#CCOC(=O)CBr:

{"bond": "N1#C2", "length_angstrom": 1.155}
{"bond": "C2-C3", "length_angstrom": 1.468}
{"bond": "C3-O4", "length_angstrom": 1.425}
{"bond": "O4-C5", "length_angstrom": 1.352}
{"bond": "C5=O6", "length_angstrom": 1.199}
{"bond": "C5-C7", "length_angstrom": 1.501}
{"bond": "C7-Br8", "length_angstrom": 1.938}

{"angle": "N1-C2-C3", "value_degrees": 178.7}
{"angle": "C2-C3-O4", "value_degrees": 111.2}
{"angle": "C3-O4-C5", "value_degrees": 114.3}
{"angle": "O4-C5-O6", "value_degrees": 123.8}
{"angle": "O4-C5-C7", "value_degrees": 111.0}
{"angle": "O6-C5-C7", "value_degrees": 125.1}
{"angle": "C5-C7-Br8", "value_degrees": 109.3}

N#CCOC(=O)CCO:

{"bond": "N1#C2", "length_angstrom": 1.155}
{"bond": "C2-C3", "length_angstrom": 1.468}
{"bond": "C3-O4", "length_angstrom": 1.425}
{"bond": "O4-C5", "length_angstrom": 1.354}
{"bond": "C5=O6", "length_angstrom": 1.204}
{"bond": "C5-C7", "length_angstrom": 1.500}
{"bond": "C7-C8", "length_angstrom": 1.519}
{"bond": "C8-O9", "length_angstrom": 1.412}

{"angle": "N1-C2-C3", "value_degrees": 178.6}
{"angle": "C2-C3-O4", "value_degrees": 111.3}
{"angle": "C3-O4-C5", "value_degrees": 114.6}
{"angle": "O4-C5-O6", "value_degrees": 122.5}
{"angle": "O4-C5-C7", "value_degrees": 111.5}
{"angle": "O6-C5-C7", "value_degrees": 126.0}
{"angle": "C5-C7-C8", "value_degrees": 111.5}
{"angle": "C7-C8-O9", "value_degrees": 112.1}

N#CCOC(=O)CN:

{"bond": "N1#C2", "length_angstrom": 1.155}
{"bond": "C2-C3", "length_angstrom": 1.468}
{"bond": "C3-O4", "length_angstrom": 1.423}
{"bond": "O4-C5", "length_angstrom": 1.358}
{"bond": "C5=O6", "length_angstrom": 1.199}
{"bond": "C5-C7", "length_angstrom": 1.513}
{"bond": "C7-N8", "length_angstrom": 1.442}

{"angle": "N1-C2-C3", "value_degrees": 178.8}
{"angle": "C2-C3-O4", "value_degrees": 111.3}
{"angle": "C3-O4-C5", "value_degrees": 114.5}
{"angle": "O4-C5-O6", "value_degrees": 123.2}
{"angle": "O4-C5-C7", "value_degrees": 110.6}
{"angle": "O6-C5-C7", "value_degrees": 126.3}
{"angle": "C5-C7-N8", "value_degrees": 115.1}